**Deprotonation enthalpies, computed (isolated molecules, 298.15 K, ±0.5 kcal/mol)**

O=C1CCC(Cc2ccccc2)N1

ion formed                atom  deprotonation enthalpy (kcal/mol)
O=C1CCC(Cc2ccccc2)[N-]1   N     358.2
O=C1[CH-]CC(Cc2ccccc2)N1  C     373.8

CCCOC(=O)NCC=O

ion formed          atom  deprotonation enthalpy (kcal/mol)
CCCOC(=O)[N-]CC=O   N     351.7
CCCOC(=O)N[CH-]C=O  C     351.7